Conformers (calculated, gas phase, atoms numbered as in the SMILES, hydrogens last, ±0.004 eV):

**CC(=O)OC[C@H](CC=O)CCO**

conformer: shape | relative energy (eV)
1: C1-C2-O4-C5 -180°; C2-O4-C5-C6 -178°; O4-C5-C6-C7 -175°; C5-C6-C7-C8 149°; C6-C7-C8-O9 -4°; hydrogen bond O12-H···O9 2.00 Å | 0.000
2: C1-C2-O4-C5 -179°; C2-O4-C5-C6 -100°; O4-C5-C6-C7 64°; C5-C6-C7-C8 166°; C6-C7-C8-O9 -1°; hydrogen bond O12-H···O9 2.15 Å | 0.030
3: C1-C2-O4-C5 178°; C2-O4-C5-C6 -179°; O4-C5-C6-C7 -161°; C5-C6-C7-C8 174°; C6-C7-C8-O9 129° | 0.087
4: C1-C2-O4-C5 179°; C2-O4-C5-C6 -84°; O4-C5-C6-C7 -60°; C5-C6-C7-C8 151°; C6-C7-C8-O9 -7° | 0.108
5: C1-C2-O4-C5 177°; C2-O4-C5-C6 -100°; O4-C5-C6-C7 57°; C5-C6-C7-C8 162°; C6-C7-C8-O9 -8° | 0.119

**O=C(NCO)c1cccc(F)c1**

1: O1-C2-N3-C4 5°; C2-N3-C4-O5 64°; N3-C4-O5-H16 -69°; O1-C2-C6-C7 160° | 0.000
2: O1-C2-N3-C4 -3°; C2-N3-C4-O5 -66°; N3-C4-O5-H16 68°; O1-C2-C6-C7 -22° | 0.037
3: O1-C2-N3-C4 -165°; C2-N3-C4-O5 -98°; N3-C4-O5-H16 -62°; O1-C2-C6-C7 -142° | 0.238

**C#C/C=C/C(=O)COC(C)=O**

1: C3-C4-C5-O6 -1°; C4-C5-C7-O8 179°; C5-C7-O8-C9 -74°; C7-O8-C9-C10 173° | 0.000
2: C3-C4-C5-O6 -6°; C4-C5-C7-O8 -20°; C5-C7-O8-C9 -70°; C7-O8-C9-C10 -179° | 0.036
3: C3-C4-C5-O6 -2°; C4-C5-C7-O8 -27°; C5-C7-O8-C9 169°; C7-O8-C9-C10 179° | 0.062
4: C3-C4-C5-O6 158°; C4-C5-C7-O8 -32°; C5-C7-O8-C9 -62°; C7-O8-C9-C10 180° | 0.074
5: C3-C4-C5-O6 0°; C4-C5-C7-O8 180°; C5-C7-O8-C9 180°; C7-O8-C9-C10 180° | 0.086

**NCOC(=O)N1CCOC1**

1: H11-N1-C2-O3 65°; N1-C2-O3-C4 -71°; C2-O3-C4-O5 -2°; O3-C4-N6-C7 15° | 0.000
2: H11-N1-C2-O3 58°; N1-C2-O3-C4 72°; C2-O3-C4-O5 1°; O3-C4-N6-C7 -174° | 0.003
3: H11-N1-C2-O3 61°; N1-C2-O3-C4 180°; C2-O3-C4-O5 -2°; O3-C4-N6-C7 171° | 0.095
4: H11-N1-C2-O3 61°; N1-C2-O3-C4 -180°; C2-O3-C4-O5 0°; O3-C4-N6-C7 179° | 0.097
5: H11-N1-C2-O3 93°; N1-C2-O3-C4 -70°; C2-O3-C4-O5 -4°; O3-C4-N6-C7 3° | 0.136